Effects of one substituent (calculated, gas phase, 298.15 K, from a machine-learned potential, ±0.03 eV):

Bond dissociation enthalpy:

substituent: molecule | product | bond dissociation enthalpy (eV)
- nitro: O=CC(NC(=O)c1ccccc1)[N+](=O)[O-] | O=CC(NC(=O)c1c[c]ccc1)[N+](=O)[O-] + [H] | 4.909
- mercapto: O=CC(S)NC(=O)c1ccccc1 | O=CC(S)NC(=O)c1c[c]ccc1 + [H] | 4.902
- cyclopropyl: O=CC(NC(=O)c1ccccc1)C1CC1 | O=CC(NC(=O)c1c[c]ccc1)C1CC1 + [H] | 4.891
- ethynyl: C#CC(C=O)NC(=O)c1ccccc1 | C#CC(C=O)NC(=O)c1c[c]ccc1 + [H] | 4.894
- hydroxymethyl: O=CC(CO)NC(=O)c1ccccc1 | O=CC(CO)NC(=O)c1c[c]ccc1 + [H] | 4.899
- tert-butyl: CC(C)(C)C(C=O)NC(=O)c1ccccc1 | CC(C)(C)C(C=O)NC(=O)c1c[c]ccc1 + [H] | 4.894
- acetamido: CC(=O)NC(C=O)NC(=O)c1ccccc1 | CC(=O)NC(C=O)NC(=O)c1c[c]ccc1 + [H] | 4.902
- isopropyl: CC(C)C(C=O)NC(=O)c1ccccc1 | CC(C)C(C=O)NC(=O)c1c[c]ccc1 + [H] | 4.896

Deprotonation enthalpy:

substituent: molecule | product | deprotonation enthalpy (eV)
- fluoro: CSc1c[nH]c(F)n1 | CSc1c[n-]c(F)n1 | 14.451
- amino: CSc1c[nH]c(N)n1 | CSc1c[n-]c(N)n1 | 14.858
- carboxy: CSc1c[nH]c(C(=O)O)n1 | CSc1c[n-]c(C(=O)O)n1 | 14.265
- ethynyl: C#Cc1nc(SC)c[nH]1 | C#Cc1nc(SC)c[n-]1 | 14.560
- dimethylamino: CSc1c[nH]c(N(C)C)n1 | CSc1c[n-]c(N(C)C)n1 | 14.812
- methylthio: CSc1c[nH]c(SC)n1 | CSc1c[n-]c(SC)n1 | 14.667
- benzyl: CSc1c[nH]c(Cc2ccccc2)n1 | CSc1c[n-]c(Cc2ccccc2)n1 | 14.776
- methoxycarbonyl: COC(=O)c1nc(SC)c[nH]1 | COC(=O)c1nc(SC)c[n-]1 | 14.594

Proton affinity:

substituent: molecule | product | proton affinity (eV)
- hydroxymethyl: OCCOc1cccc(Cc2ccccc2)c1 | OCC[OH+]c1cccc(Cc2ccccc2)c1 | 8.692
- mercapto: SCOc1cccc(Cc2ccccc2)c1 | SC[OH+]c1cccc(Cc2ccccc2)c1 | 8.335
- hydroxy: OCOc1cccc(Cc2ccccc2)c1 | OC[OH+]c1cccc(Cc2ccccc2)c1 | 8.364
- vinyl: C=CCOc1cccc(Cc2ccccc2)c1 | C=CC[OH+]c1cccc(Cc2ccccc2)c1 | 8.494
- ethynyl: C#CCOc1cccc(Cc2ccccc2)c1 | C#CC[OH+]c1cccc(Cc2ccccc2)c1 | 8.339
- cyclopropyl: c1ccc(Cc2cccc(OCC3CC3)c2)cc1 | c1ccc(Cc2cccc([OH+]CC3CC3)c2)cc1 | 8.661
- H: COc1cccc(Cc2ccccc2)c1 | C[OH+]c1cccc(Cc2ccccc2)c1 | 8.302
- acetyl: CC(=O)COc1cccc(Cc2ccccc2)c1 | CC(=O)C[OH+]c1cccc(Cc2ccccc2)c1 | 8.681